# Conformers (calculated, isolated molecules, atoms numbered as in the SMILES, hydrogens last, from a machine-learned potential, ±0.004 eV)

## CCS(=O)(=O)[C@H]1C[C@H](C(C)=O)C[C@@](F)(SC)C1

conformer	shape	relative energy (eV)
1	C1-C2-S3-O4 -69°; C2-S3-C6-C7 67°; C7-C8-C9-C10 -175°; C12-C13-S15-C16 -56°; S3 on C6 equatorial; C9 on C8 axial; F14 on C13 axial; S15 on C13 equatorial	0.000
2	C1-C2-S3-O4 150°; C2-S3-C6-C7 63°; C7-C8-C9-C10 -175°; C12-C13-S15-C16 180°; S3 on C6 equatorial; C9 on C8 axial; F14 on C13 axial; S15 on C13 equatorial	0.024
3	C1-C2-S3-O4 54°; C2-S3-C6-C7 172°; C7-C8-C9-C10 -178°; C12-C13-S15-C16 -58°; S3 on C6 equatorial; C9 on C8 axial; F14 on C13 axial; S15 on C13 equatorial	0.032
4	C1-C2-S3-O4 172°; C2-S3-C6-C7 62°; C7-C8-C9-C10 -175°; C12-C13-S15-C16 75°; S3 on C6 equatorial; C9 on C8 axial; F14 on C13 axial; S15 on C13 equatorial	0.064
5	C1-C2-S3-O4 -66°; C2-S3-C6-C7 70°; C7-C8-C9-C10 -174°; C12-C13-S15-C16 74°; S3 on C6 equatorial; C9 on C8 axial; F14 on C13 axial; S15 on C13 equatorial	0.099

## CCS(=O)(=O)[C@H]1C[C@H](S)[C@H](O)[C@H]1Cl

conformer	shape	relative energy (eV)
1	C1-C2-S3-O4 -63°; C2-S3-C6-C7 -169°; C7-C8-S9-H23 169°; C8-C10-O11-H25 40°	0.000
2	C1-C2-S3-O4 -63°; C2-S3-C6-C7 78°; C7-C8-S9-H23 168°; C8-C10-O11-H25 42°	0.008
3	C1-C2-S3-O4 -45°; C2-S3-C6-C7 77°; C7-C8-S9-H23 168°; C8-C10-O11-H25 42°	0.012
4	C1-C2-S3-O4 -66°; C2-S3-C6-C7 -53°; C7-C8-S9-H23 167°; C8-C10-O11-H25 41°	0.016
5	C1-C2-S3-O4 49°; C2-S3-C6-C7 -167°; C7-C8-S9-H23 -42°; C8-C10-O11-H25 56°	0.022

## CCS(=O)(=O)[C@H]1C[C@H](S)[C@@H](O)[C@@H]1Cl

conformer	shape	relative energy (eV)
1	C1-C2-S3-O4 178°; C2-S3-C6-C7 -179°; C7-C8-S9-H23 -57°; C8-C10-O11-H25 -57°	0.000
2	C1-C2-S3-O4 64°; C2-S3-C6-C7 180°; C7-C8-S9-H23 -176°; C8-C10-O11-H25 -173°	0.017
3	C1-C2-S3-O4 -68°; C2-S3-C6-C7 -180°; C7-C8-S9-H23 94°; C8-C10-O11-H25 -56°	0.050
4	C1-C2-S3-O4 -67°; C2-S3-C6-C7 168°; C7-C8-S9-H23 176°; C8-C10-O11-H25 58°; hydrogen bond O11-H···O5 2.00 Å	0.058
5	C1-C2-S3-O4 -65°; C2-S3-C6-C7 73°; C7-C8-S9-H23 -62°; C8-C10-O11-H25 50°; hydrogen bond O11-H···O4 1.94 Å	0.065

## CCS(=O)(=O)[C@H]1c2nncnc2O[C@H]1C(=O)OC

conformer	shape	relative energy (eV)
1	C1-C2-S3-O4 71°; C2-S3-C6-C7 -22°; O13-C14-C15-O16 62°; C14-C15-O17-C18 -176°	0.000
2	C1-C2-S3-O4 -63°; C2-S3-C6-C7 -48°; O13-C14-C15-O16 28°; C14-C15-O17-C18 -170°	0.015
3	C1-C2-S3-O4 68°; C2-S3-C6-C7 61°; O13-C14-C15-O16 29°; C14-C15-O17-C18 -171°	0.023
4	C1-C2-S3-O4 -32°; C2-S3-C6-C7 -52°; O13-C14-C15-O16 27°; C14-C15-O17-C18 -171°	0.045
5	C1-C2-S3-O4 68°; C2-S3-C6-C7 62°; O13-C14-C15-O16 -140°; C14-C15-O17-C18 172°	0.055